## Computed effects of one substituent (gas phase, 298.15 K, machine-learned potential, ±2 kJ/mol)

### Bond dissociation enthalpy

substituent: molecule; product; bond dissociation enthalpy (kJ/mol)
isopropyl: CC(C)C(C(=O)O)C(=O)O; CC(C)C(C([O])=O)C(=O)O + [H]; 460
4-chlorophenyl: O=C(O)C(C(=O)O)c1ccc(Cl)cc1; [O]C(=O)C(C(=O)O)c1ccc(Cl)cc1 + [H]; 462
acetoxy: CC(=O)OC(C(=O)O)C(=O)O; CC(=O)OC(C([O])=O)C(=O)O + [H]; 463
4-(trifluoromethyl)phenyl: O=C(O)C(C(=O)O)c1ccc(C(F)(F)F)cc1; [O]C(=O)C(C(=O)O)c1ccc(C(F)(F)F)cc1 + [H]; 463
bromo: O=C(O)C(Br)C(=O)O; [O]C(=O)C(Br)C(=O)O + [H]; 464
tert-butyl: CC(C)(C)C(C(=O)O)C(=O)O; CC(C)(C)C(C([O])=O)C(=O)O + [H]; 464
allyl: C=CCC(C(=O)O)C(=O)O; C=CCC(C([O])=O)C(=O)O + [H]; 464
chloromethyl: O=C(O)C(CCl)C(=O)O; [O]C(=O)C(CCl)C(=O)O + [H]; 466
trifluoromethoxy: O=C(O)C(OC(F)(F)F)C(=O)O; [O]C(=O)C(OC(F)(F)F)C(=O)O + [H]; 466
fluoro: O=C(O)C(F)C(=O)O; [O]C(=O)C(F)C(=O)O + [H]; 467
2-oxopropyl: CC(=O)CC(C(=O)O)C(=O)O; CC(=O)CC(C([O])=O)C(=O)O + [H]; 467
difluoromethyl: O=C(O)C(C(=O)O)C(F)F; [O]C(=O)C(C(=O)O)C(F)F + [H]; 467
dimethylphosphino: CP(C)C(C(=O)O)C(=O)O; CP(C)C(C([O])=O)C(=O)O + [H]; 468
cyanomethyl: N#CCC(C(=O)O)C(=O)O; N#CCC(C([O])=O)C(=O)O + [H]; 468
phenoxy: O=C(O)C(Oc1ccccc1)C(=O)O; [O]C(=O)C(Oc1ccccc1)C(=O)O + [H]; 470
silyl: O=C(O)C([SiH3])C(=O)O; [O]C(=O)C([SiH3])C(=O)O + [H]; 470
dihydroxyboryl: O=C(O)C(B(O)O)C(=O)O; [O]C(=O)C(B(O)O)C(=O)O + [H]; 474
methylsulfinyl: CS(=O)C(C(=O)O)C(=O)O; CS(=O)C(C([O])=O)C(=O)O + [H]; 477
formyl: O=CC(C(=O)O)C(=O)O; [O]C(=O)C(C=O)C(=O)O + [H]; 478
acetamido: CC(=O)NC(C(=O)O)C(=O)O; CC(=O)NC(C([O])=O)C(=O)O + [H]; 480

methoxy: COCC(O)(OC)OC; COCC([O])(O)OC + [CH3]; 358
tert-butyl: COC(O)(CC(C)(C)C)OC; [CH3] + COC([O])(O)CC(C)(C)C; 364
fluoromethyl: COC(O)(CCF)OC; [CH3] + COC([O])(O)CCF; 364
vinyl: C=CCC(O)(OC)OC; C=CCC([O])(O)OC + [CH3]; 366
2-thienyl: COC(O)(Cc1cccs1)OC; [CH3] + COC([O])(O)Cc1cccs1; 367
4-cyanophenyl: COC(O)(Cc1ccc(C#N)cc1)OC; [CH3] + COC([O])(O)Cc1ccc(C#N)cc1; 370
methylsulfonyl: COC(O)(CS(C)(=O)=O)OC; [CH3] + COC([O])(O)CS(C)(=O)=O; 370
H: COC(C)(O)OC; [CH3] + COC(C)([O])O; 370
methoxycarbonyl: COC(=O)CC(O)(OC)OC; COC(=O)CC([O])(O)OC + [CH3]; 376

### Deprotonation enthalpy

substituent: molecule; product; deprotonation enthalpy (kJ/mol)
nitro: CC(=O)Nc1cccc(C(=O)NC[N+](=O)[O-])c1; CC(=O)Nc1cccc(C(=O)N[CH-][N+](=O)[O-])c1; 1425
formyl: CC(=O)Nc1cccc(C(=O)NCC=O)c1; CC(=O)Nc1cccc(C(=O)N[CH-]C=O)c1; 1443
acetyl: CC(=O)CNC(=O)c1cccc(NC(C)=O)c1; CC(=O)[CH-]NC(=O)c1cccc(NC(C)=O)c1; 1455
carboxy: CC(=O)Nc1cccc(C(=O)NCC(=O)O)c1; CC(=O)Nc1cccc(C(=O)N[CH-]C(=O)O)c1; 1466
methoxycarbonyl: COC(=O)CNC(=O)c1cccc(NC(C)=O)c1; COC(=O)[CH-]NC(=O)c1cccc(NC(C)=O)c1; 1483
cyano: CC(=O)Nc1cccc(C(=O)NCC#N)c1; CC(=O)Nc1cccc(C(=O)N[CH-]C#N)c1; 1493
carbamoyl: CC(=O)Nc1cccc(C(=O)NCC(N)=O)c1; CC(=O)Nc1cccc(C(=O)N[CH-]C(N)=O)c1; 1495
methylsulfonyl: CC(=O)Nc1cccc(C(=O)NCS(C)(=O)=O)c1; CC(=O)Nc1cccc(C(=O)N[CH-]S(C)(=O)=O)c1; 1496